Computed reaction thermochemistry (isolated molecules, 298.15 K, machine-learned potential, ±4 kJ/mol)

reaction	heat of reaction (kJ/mol)	ΔG (kJ/mol)	log10 K
Nc1ccc(CC(O)(O)C(=O)O)cc1 -> Nc1ccc(C=C(O)C(=O)O)cc1 + water (O)	27.7	-18.6	3.3
Nc1ccc(CC(O)(O)C(=O)O)cc1 + chlorine (ClCl) -> Nc1ccc(C(Cl)C(O)(O)C(=O)O)cc1 + hydrogen chloride (Cl)	-117.5	-113.1	19.8
Nc1ccc(CC(O)(O)C(=O)O)cc1 + nitric acid (O[N+](=O)[O-]) -> Nc1ccc(CC(O)(O)C(=O)O)cc1[N+](=O)[O-] + water (O)	-137.1	-128.7	22.5
Nc1ccc(CC(O)(O)C(=O)O)cc1 + methylamine (CN) -> CNC(=O)C(O)(O)Cc1ccc(N)cc1 + water (O)	-49.9	-45.4	7.9
Nc1ccc(CC(O)(O)C(=O)O)cc1 -> Nc1ccc(CC(O)O)cc1 + carbon dioxide (O=C=O)	-29.6	-75.4	13.2
Nc1ccc(CC(O)(O)C(=O)O)cc1 + methane (C) -> CC(O)(O)Cc1ccc(N)cc1 + formic acid (O=CO)	15.6	7.4	-1.3
Nc1ccc(CC(O)(O)C(=O)O)cc1 + chlorine (ClCl) -> Nc1ccc(CC(O)(O)C(=O)O)cc1Cl + hydrogen chloride (Cl)	-127.5	-123.3	21.6
Nc1ccc(CC(O)(O)C(=O)O)cc1 + chlorine (ClCl) -> Nc1ccc(CC(O)(O)C(=O)O)c(Cl)c1 + hydrogen chloride (Cl)	-120.3	-116.4	20.4